Reaction enthalpies from bond strengths, computed (isolated molecules, 298.15 K, bond dissociation enthalpies in kJ/mol, ±2 kJ/mol):

CCc1cc(F)[nH]n1 + O -> OCc1cc(F)[nH]n1 + C; broken C-C in CCc1cc(F)[nH]n1 334, O-H in O 496; formed C-O in OCc1cc(F)[nH]n1 350, C-H in C 438; ΔH 830 - 788 = 42 kJ/mol